## Computed conformers (isolated molecules, atoms numbered as in the SMILES, hydrogens last, ±0.4 kJ/mol)

### COCc1cn(Cn2cnc(CC[C@@H]3COCO3)n2)c(C)n1

conformer: shape, energy above the lowest (kJ/mol)
1: C1-O2-C3-C4 68°; O2-C3-C4-C5 88°; C5-N6-C7-N8 62°; N6-C7-N8-C9 79°; N10-C11-C12-C13 -59°, 0.00
2: C1-O2-C3-C4 80°; O2-C3-C4-C5 17°; C5-N6-C7-N8 92°; N6-C7-N8-C9 -24°; N10-C11-C12-C13 47°, 2.44
3: C1-O2-C3-C4 75°; O2-C3-C4-C5 32°; C5-N6-C7-N8 100°; N6-C7-N8-C9 -30°; N10-C11-C12-C13 52°, 3.47
4: C1-O2-C3-C4 70°; O2-C3-C4-C5 88°; C5-N6-C7-N8 80°; N6-C7-N8-C9 9°; N10-C11-C12-C13 -53°, 4.46
5: C1-O2-C3-C4 68°; O2-C3-C4-C5 85°; C5-N6-C7-N8 98°; N6-C7-N8-C9 -48°; N10-C11-C12-C13 -64°, 4.85

### C[P@@](CCN)[C@@H]1C[C@@H]2CCCC[C@@]2(C[C@H]2CCNC2)CO1

1: C1-P2-C3-C4 -83°; P2-C3-C4-N5 -68°; C3-C4-N5-H29 61°; C1-P2-C6-C7 -175°; C12-C13-C14-C15 61°; P2 on C6 equatorial; C9 on C8 equatorial; C12 on C13 equatorial; C14 on C13 axial; C7 on C8 equatorial; C14 on C13 axial; C20 on C13 equatorial, 0.00
2: C1-P2-C3-C4 170°; P2-C3-C4-N5 60°; C3-C4-N5-H29 179°; C1-P2-C6-C7 -59°; C12-C13-C14-C15 67°; P2 on C6 equatorial; C9 on C8 equatorial; C12 on C13 equatorial; C14 on C13 axial; C7 on C8 equatorial; C14 on C13 axial; C20 on C13 equatorial, 0.53
3: C1-P2-C3-C4 -70°; P2-C3-C4-N5 -177°; C3-C4-N5-H29 65°; C1-P2-C6-C7 -169°; C12-C13-C14-C15 46°; P2 on C6 equatorial; C9 on C8 equatorial; C12 on C13 equatorial; C14 on C13 axial; C7 on C8 equatorial; C14 on C13 axial; C20 on C13 equatorial, 1.54
4: C1-P2-C3-C4 72°; P2-C3-C4-N5 -65°; C3-C4-N5-H29 82°; C1-P2-C6-C7 82°; C12-C13-C14-C15 46°; P2 on C6 equatorial; C9 on C8 equatorial; C12 on C13 equatorial; C14 on C13 axial; C7 on C8 equatorial; C14 on C13 axial; C20 on C13 equatorial; hydrogen bond N5-H···O21 2.18 Å, 1.65
5: C1-P2-C3-C4 -177°; P2-C3-C4-N5 -66°; C3-C4-N5-H29 -58°; C1-P2-C6-C7 70°; C12-C13-C14-C15 151°; P2 on C6 equatorial; C9 on C8 equatorial; C12 on C13 equatorial; C14 on C13 axial; C7 on C8 equatorial; C14 on C13 axial; C20 on C13 equatorial, 5.49

### C[P@@](CCN)[C@@H]1C[C@@H]2CCCC[C@]2(C[C@@H]2CCNC2)CO1

1: C1-P2-C3-C4 -179°; P2-C3-C4-N5 -66°; C3-C4-N5-H29 -59°; C1-P2-C6-C7 67°; C12-C13-C14-C15 161°; P2 on C6 equatorial; C9 on C8 equatorial; C12 on C13 axial; C14 on C13 equatorial; C7 on C8 axial; C14 on C13 axial; C20 on C13 equatorial, 0.00
2: C1-P2-C3-C4 173°; P2-C3-C4-N5 174°; C3-C4-N5-H29 180°; C1-P2-C6-C7 71°; C12-C13-C14-C15 -69°; P2 on C6 equatorial; C9 on C8 equatorial; C12 on C13 axial; C14 on C13 equatorial; C7 on C8 axial; C14 on C13 axial; C20 on C13 equatorial, 3.49
3: C1-P2-C3-C4 -100°; P2-C3-C4-N5 59°; C3-C4-N5-H29 -73°; C1-P2-C6-C7 -179°; C12-C13-C14-C15 -72°; P2 on C6 equatorial; C9 on C8 equatorial; C12 on C13 axial; C14 on C13 equatorial; C7 on C8 axial; C14 on C13 axial; C20 on C13 equatorial, 10.64
4: C1-P2-C3-C4 -73°; P2-C3-C4-N5 -67°; C3-C4-N5-H29 179°; C1-P2-C6-C7 -159°; C12-C13-C14-C15 -59°; P2 on C6 axial; C9 on C8 axial; C12 on C13 equatorial; C14 on C13 axial; C7 on C8 equatorial; C14 on C13 equatorial; C20 on C13 axial, 13.69
5: C1-P2-C3-C4 -76°; P2-C3-C4-N5 179°; C3-C4-N5-H29 -178°; C1-P2-C6-C7 -170°; C12-C13-C14-C15 -53°, 30.46

### C[P@@](CCN)[C@@H]1C[C@H]2CCCC[C@@]2(C[C@@H]2CCNC2)CO1

1: C1-P2-C3-C4 -167°; P2-C3-C4-N5 176°; C3-C4-N5-H29 -58°; C1-P2-C6-C7 -168°; C12-C13-C14-C15 63°, 0.00
2: C1-P2-C3-C4 -56°; P2-C3-C4-N5 -47°; C3-C4-N5-H29 -175°; C1-P2-C6-C7 77°; C12-C13-C14-C15 -173°, 1.44
3: C1-P2-C3-C4 -173°; P2-C3-C4-N5 67°; C3-C4-N5-H29 -178°; C1-P2-C6-C7 82°; C12-C13-C14-C15 65°, 2.33
4: C1-P2-C3-C4 -173°; P2-C3-C4-N5 -64°; C3-C4-N5-H29 -177°; C1-P2-C6-C7 73°; C12-C13-C14-C15 -67°, 2.86
5: C1-P2-C3-C4 -73°; P2-C3-C4-N5 -179°; C3-C4-N5-H29 64°; C1-P2-C6-C7 80°; C12-C13-C14-C15 65°, 5.86

### C[P@@](CCN)[C@@H]1C[C@H]2CCCC[C@]2(C[C@H]2CCNC2)CO1

1: C1-P2-C3-C4 -101°; P2-C3-C4-N5 59°; C3-C4-N5-H29 171°; C1-P2-C6-C7 178°; C12-C13-C14-C15 -41°; P2 on C6 axial; C9 on C8 equatorial; C12 on C13 equatorial; C14 on C13 axial; C7 on C8 equatorial; C14 on C13 axial; C20 on C13 equatorial, 0.00
2: C1-P2-C3-C4 -77°; P2-C3-C4-N5 -65°; C3-C4-N5-H29 55°; C1-P2-C6-C7 -175°; C12-C13-C14-C15 -72°; P2 on C6 axial; C9 on C8 equatorial; C12 on C13 equatorial; C14 on C13 axial; C7 on C8 equatorial; C14 on C13 axial; C20 on C13 equatorial, 0.02
3: C1-P2-C3-C4 -144°; P2-C3-C4-N5 -66°; C3-C4-N5-H29 -76°; C1-P2-C6-C7 -168°; C12-C13-C14-C15 -65°; P2 on C6 axial; C9 on C8 equatorial; C12 on C13 equatorial; C14 on C13 axial; C7 on C8 equatorial; C14 on C13 axial; C20 on C13 equatorial, 1.91
4: C1-P2-C3-C4 58°; P2-C3-C4-N5 -178°; C3-C4-N5-H29 -178°; C1-P2-C6-C7 -168°; C12-C13-C14-C15 -79°; P2 on C6 axial; C9 on C8 equatorial; C12 on C13 equatorial; C14 on C13 axial; C7 on C8 equatorial; C14 on C13 axial; C20 on C13 equatorial, 5.71
5: C1-P2-C3-C4 -79°; P2-C3-C4-N5 -66°; C3-C4-N5-H29 178°; C1-P2-C6-C7 61°; C12-C13-C14-C15 -74°; P2 on C6 axial; C9 on C8 equatorial; C12 on C13 equatorial; C14 on C13 axial; C7 on C8 equatorial; C14 on C13 axial; C20 on C13 equatorial, 14.13

### C#CC/C=C(\C)CC#N

1: C2-C3-C4-C5 117°; C4-C5-C7-C8 -120°, 0.00
2: C2-C3-C4-C5 -127°; C4-C5-C7-C8 120°, 0.00
3: C2-C3-C4-C5 101°; C4-C5-C7-C8 -2°, 0.58
4: C2-C3-C4-C5 123°; C4-C5-C7-C8 121°, 0.89